Computed enthalpies of isomers (gas phase, 298.15 K)

C7H8BrF3O (±0.9 kJ/mol)

| isomer | enthalpy above the lowest of these (kJ/mol) |
| --- | --- |
| O=C1CC[C@H](Br)C[C@@H]1C(F)(F)F | 5.0 |
| O=C1CC[C@H](Br)C[C@H]1C(F)(F)F | 0.0 |

C9H12N6O2S (±1.2 kJ/mol)

| isomer | enthalpy above the lowest of these (kJ/mol) |
| --- | --- |
| CS(=O)(=O)c1nc(N)c2c(n1)C[C@H](C#N)[C@H]2NN | 5.4 |
| CS(=O)(=O)c1nc(N)c2c(n1)C[C@H](C#N)[C@@H]2NN | 0.0 |

C13H13FO2 (±3 kJ/mol)

| isomer | enthalpy above the lowest of these (kJ/mol) |
| --- | --- |
| C=C[C@H](OC/C=C/C=O)c1ccc(F)cc1 | 89.0 |
| CC#CCC(=O)C[C@H](O)c1ccc(F)cc1 | 63.7 |
| O=C(/C=C/[C@H](O)C1CC1)c1ccc(F)cc1 | 49.7 |
| C=C(CO/C=C\c1ccc(F)cc1)C(C)=O | 40.7 |
| C=CCC(=O)/C=C/[C@H](O)c1ccc(F)cc1 | 37.4 |
| CC#C[C@H](Cc1ccc(F)cc1)OC(C)=O | 22.0 |
| CC#CC[C@H](OC(C)=O)c1ccc(F)cc1 | 15.5 |
| C=CC(C=C)OC(=O)Cc1ccc(F)cc1 | 0.0 |

C13H12F3N3 (±1.2 kJ/mol)

| isomer | enthalpy above the lowest of these (kJ/mol) |
| --- | --- |
| N#C[C@H]1c2cncnc2[C@H]2[C@H]1C[C@@H](F)C[C@H]2C(F)F | 15.2 |
| N#C[C@H]1c2cncnc2[C@H]2[C@H]1C[C@H](F)C[C@H]2C(F)F | 12.0 |
| N#C[C@H]1c2cncnc2[C@H]2[C@H]1C[C@H](F)C[C@@H]2C(F)F | 6.0 |
| N#C[C@H]1c2cncnc2[C@H]2[C@@H]1C[C@H](F)C[C@H]2C(F)F | 0.0 |

C9H9F2N (±0.9 kJ/mol)

| isomer | enthalpy above the lowest of these (kJ/mol) |
| --- | --- |
| C/N=C(\CF)c1ccc(F)cc1 | 3.2 |
| C/N=C(/CF)c1ccc(F)cc1 | 0.0 |

C8H16N2O2Si (±1 kJ/mol)

| isomer | enthalpy above the lowest of these (kJ/mol) |
| --- | --- |
| CC(=O)NCC(=O)/N=C/[Si](C)(C)C | 0.5 |
| CC(=O)NCC(=O)/N=C\[Si](C)(C)C | 0.0 |